**Geometry and vibrations, computed (gas phase, Å, at the energy minimum)**

C=CO[C@@H](/C=C\O)COC, C7H12O3

22
C=CO[C@@H](/C=C\O)COC
C 2.105 1.206 -1.705
C 2.466 1.222 -0.421
O 1.887 0.590 0.629
C 0.754 -0.227 0.352
C 0.659 -1.216 1.477
C -0.155 -2.275 1.507
O -1.073 -2.623 0.576
C -0.479 0.657 0.196
O -1.451 -0.112 -0.493
C -2.697 0.553 -0.578
H 2.709 1.760 -2.406
H 1.250 0.671 -2.085
H 3.325 1.783 -0.082
H 0.908 -0.755 -0.596
H 1.330 -1.062 2.308
H -0.121 -2.977 2.328
H -1.260 -1.850 0.019
H -0.853 0.955 1.179
H -0.237 1.553 -0.382
H -2.586 1.507 -1.098
H -3.111 0.732 0.417
H -3.368 -0.089 -1.140

Harmonic vibrations (cm^-1): 35, 67, 89, 125, 170, 178, 226, 260, 264, 296, 380, 432, 450, 579, 616, 682, 710, 715, 740, 839, 916, 957, 967, 995, 1002, 1031, 1078, 1112, 1163, 1170, 1190, 1234, 1241, 1254, 1267, 1339, 1354, 1369, 1418, 1434, 1450, 1472, 1484, 1501, 1513, 1529, 1676, 1713, 3012, 3015, 3021, 3069, 3080, 3151, 3178, 3198, 3207, 3218, 3272, 3609
Zero-point energy: 116.8 kcal/mol
Entropy at 298.15 K (vibrations below 60 cm^-1 counted as 60): 434.8 J/(mol K)
Rotational constants (GHz): 1.621, 0.972, 0.689

C#CN1CC[C@@]2(F)[C@@H](SC)[C@@]12/C(S)=N/[C@H]1C[C@H](B(O)O)C[C@@H]1Br, C14H19BBrFN2O2S2

42
C#CN1CC[C@@]2(F)[C@@H](SC)[C@@]12/C(S)=N/[C@H]1C[C@H](B(O)O)C[C@@H]1Br
C -0.300 3.171 3.369
C -0.637 3.051 2.217
N -1.076 2.886 0.951
C -1.401 4.109 0.181
C -1.309 3.688 -1.288
C -0.497 2.420 -1.283
F -0.764 1.569 -2.310
C 0.847 2.323 -0.652
S 1.826 3.749 -0.279
C 2.775 3.074 1.099
C -0.412 1.912 0.125
C -0.602 0.467 0.444
S -2.171 0.001 1.124
N 0.312 -0.361 0.143
C 0.082 -1.772 0.348
C -0.650 -2.443 -0.845
C 0.136 -3.746 -1.161
B -0.750 -4.983 -1.600
O -0.440 -6.268 -1.274
O -1.876 -4.842 -2.354
C 1.029 -3.959 0.074
C 1.395 -2.535 0.439
Br 2.232 -2.360 2.180
H -0.006 3.271 4.384
H -0.679 4.887 0.413
H -2.398 4.451 0.451
H -2.288 3.435 -1.692
H -0.867 4.468 -1.906
H 1.395 1.447 -0.978
H 2.119 2.846 1.934
H 3.316 2.184 0.785
H 3.486 3.843 1.391
H -2.555 1.264 1.353
H -0.483 -1.945 1.272
H -0.661 -1.760 -1.694
H -1.685 -2.644 -0.570
H 0.804 -3.529 -2.003
H 0.346 -6.338 -0.734
H -2.076 -3.930 -2.561
H 1.907 -4.573 -0.118
H 0.467 -4.410 0.896
H 2.109 -2.115 -0.267

Harmonic vibrations (cm^-1): 9, 13, 22, 34, 39, 66, 67, 74, 78, 103, 107, 122, 129, 146, 164, 177, 192, 206, 228, 239, 257, 268, 287, 312, 337, 361, 382, 395, 427, 431, 455, 486, 506, 506, 518, 533, 556, 578, 582, 588, 613, 646, 653, 672, 687, 731, 746, 770, 782, 817, 843, 873, 886, 942, 949, 961, 967, 975, 986, 992, 1014, 1018, 1019, 1026, 1052, 1072, 1090, 1094, 1100, 1130, 1156, 1174, 1186, 1200, 1211, 1224, 1230, 1266, 1269, 1280, 1283, 1304, 1307, 1315, 1328, 1338, 1360, 1361, 1395, 1399, 1404, 1434, 1440, 1474, 1490, 1499, 1500, 1509, 1526, 1672, 2189, 2682, 2996, 3000, 3036, 3049, 3050, 3070, 3075, 3095, 3099, 3111, 3116, 3132, 3146, 3154, 3158, 3469, 3896, 3899
Zero-point energy: 201.6 kcal/mol
Entropy at 298.15 K (vibrations below 60 cm^-1 counted as 60): 715.6 J/(mol K)
Rotational constants (GHz): 0.261, 0.111, 0.094

CS[C@@H](C(=O)OC[Si](C)(C)CC(=O)O)n1nnc2c1CCN2, C12H20N4O4SSi

42
CS[C@@H](C(=O)OC[Si](C)(C)CC(=O)O)n1nnc2c1CCN2
C -0.149 -3.554 1.801
S 1.145 -2.575 1.015
C 0.086 -1.292 0.321
C 0.958 -0.141 -0.167
O 1.439 -0.071 -1.265
O 1.063 0.765 0.801
C 1.638 2.051 0.452
Si 0.705 3.287 1.537
C 1.341 5.001 1.183
C 0.925 2.799 3.315
C -1.128 3.200 1.082
C -1.648 1.799 0.987
O -1.860 1.076 1.933
O -1.817 1.414 -0.285
N -0.733 -1.783 -0.762
N -2.025 -1.370 -0.837
N -2.560 -1.870 -1.938
C -1.592 -2.572 -2.547
C -0.426 -2.520 -1.841
C 0.631 -3.347 -2.484
C -0.036 -3.540 -3.880
N -1.506 -3.404 -3.668
H 0.342 -4.415 2.247
H -0.871 -3.894 1.062
H -0.646 -2.976 2.576
H -0.595 -0.918 1.086
H 2.711 2.020 0.651
H 1.502 2.219 -0.617
H 0.783 5.745 1.752
H 2.392 5.093 1.461
H 1.248 5.251 0.125
H 0.434 3.513 3.977
H 1.979 2.753 3.588
H 0.477 1.820 3.486
H -1.302 3.728 0.146
H -1.669 3.708 1.883
H -2.121 0.481 -0.309
H 1.600 -2.861 -2.559
H 0.757 -4.298 -1.963
H 0.194 -4.508 -4.315
H 0.325 -2.754 -4.548
H -1.994 -3.060 -4.481

Harmonic vibrations (cm^-1): 20, 33, 39, 50, 57, 66, 75, 89, 108, 121, 125, 130, 144, 148, 157, 161, 172, 176, 192, 197, 217, 221, 232, 258, 265, 309, 326, 383, 394, 433, 503, 559, 573, 625, 649, 660, 674, 685, 692, 702, 705, 714, 732, 738, 743, 763, 788, 805, 810, 848, 853, 872, 875, 881, 884, 904, 921, 945, 952, 983, 997, 1032, 1033, 1080, 1108, 1112, 1127, 1178, 1198, 1202, 1208, 1242, 1247, 1265, 1269, 1285, 1293, 1297, 1306, 1320, 1354, 1361, 1376, 1398, 1402, 1456, 1460, 1463, 1468, 1472, 1474, 1478, 1480, 1488, 1491, 1524, 1590, 1628, 1776, 1804, 3030, 3031, 3031, 3048, 3049, 3053, 3060, 3091, 3107, 3113, 3115, 3116, 3122, 3125, 3126, 3131, 3143, 3153, 3443, 3572
Zero-point energy: 206.9 kcal/mol
Entropy at 298.15 K (vibrations below 60 cm^-1 counted as 60): 704.1 J/(mol K)
Rotational constants (GHz): 0.447, 0.148, 0.139

O=C([SiH3])/C=C\[C@@H](O)CO, C5H10O3Si

19
O=C([SiH3])/C=C\[C@@H](O)CO
O -0.011 1.766 -0.660
C -0.803 1.538 0.253
Si -2.191 2.840 0.511
C -0.710 0.338 1.108
C -0.033 -0.778 0.791
C 0.770 -0.997 -0.465
O 1.935 -0.188 -0.497
C 1.262 -2.427 -0.548
O 2.020 -2.635 -1.716
H -1.534 4.111 0.858
H -2.915 2.960 -0.764
H -3.112 2.431 1.588
H -1.278 0.366 2.030
H -0.068 -1.602 1.496
H 0.147 -0.780 -1.339
H 1.617 0.712 -0.650
H 0.417 -3.113 -0.580
H 1.852 -2.643 0.350
H 2.635 -1.897 -1.764

Harmonic vibrations (cm^-1): 19, 34, 88, 128, 140, 182, 240, 258, 325, 376, 426, 454, 492, 512, 560, 623, 631, 715, 783, 843, 898, 920, 953, 958, 1003, 1034, 1075, 1084, 1102, 1131, 1216, 1238, 1296, 1337, 1381, 1419, 1440, 1465, 1509, 1619, 1678, 2258, 2277, 2286, 2999, 3022, 3098, 3141, 3174, 3721, 3801
Zero-point energy: 90.6 kcal/mol
Entropy at 298.15 K (vibrations below 60 cm^-1 counted as 60): 433.2 J/(mol K)
Rotational constants (GHz): 3.968, 0.560, 0.523

C#C[C@@H](N)C(=O)OCC=C, C7H9NO2

19
C#C[C@@H](N)C(=O)OCC=C
C 2.293 -0.552 2.652
C 1.158 -0.298 2.338
C -0.234 0.044 1.997
N -0.884 0.954 2.925
C -0.233 0.693 0.618
O -0.228 1.881 0.437
O -0.211 -0.226 -0.348
C -0.124 0.311 -1.686
C -0.025 -0.839 -2.624
C -0.882 -1.033 -3.623
H 3.293 -0.774 2.931
H -0.807 -0.880 1.926
H -0.529 1.889 2.760
H -0.651 0.698 3.874
H -1.006 0.918 -1.884
H 0.754 0.955 -1.735
H 0.802 -1.520 -2.468
H -0.770 -1.859 -4.309
H -1.716 -0.362 -3.781

Harmonic vibrations (cm^-1): 30, 68, 69, 102, 151, 180, 224, 239, 299, 324, 378, 410, 464, 566, 648, 654, 664, 696, 792, 869, 926, 937, 956, 998, 1006, 1017, 1033, 1141, 1189, 1198, 1271, 1276, 1319, 1340, 1384, 1422, 1471, 1508, 1645, 1703, 1807, 2166, 3063, 3078, 3118, 3150, 3174, 3245, 3463, 3504, 3598
Zero-point energy: 94.3 kcal/mol
Entropy at 298.15 K (vibrations below 60 cm^-1 counted as 60): 437.7 J/(mol K)
Rotational constants (GHz): 2.595, 0.666, 0.586

C=Cc1cccc(C(F)F)c1, C9H8F2

19
C=Cc1cccc(C(F)F)c1
C -1.866 1.048 -2.356
C -2.026 0.214 -1.325
C -1.016 -0.119 -0.311
C -1.399 -0.851 0.814
C -0.480 -1.172 1.807
C 0.843 -0.773 1.686
C 1.239 -0.048 0.563
C 2.680 0.338 0.397
F 2.793 1.465 -0.352
F 3.246 0.596 1.605
C 0.322 0.272 -0.427
H -0.940 1.576 -2.534
H -2.675 1.228 -3.048
H -2.988 -0.268 -1.191
H -2.431 -1.164 0.913
H -0.798 -1.730 2.676
H 1.562 -1.010 2.457
H 3.281 -0.434 -0.084
H 0.652 0.830 -1.291

Harmonic vibrations (cm^-1): 23, 40, 135, 151, 210, 253, 334, 420, 451, 460, 476, 553, 569, 636, 695, 724, 780, 828, 906, 931, 932, 956, 998, 1015, 1016, 1066, 1100, 1116, 1131, 1190, 1195, 1275, 1304, 1336, 1351, 1391, 1406, 1461, 1482, 1522, 1633, 1660, 1683, 3085, 3154, 3162, 3178, 3198, 3208, 3214, 3248
Zero-point energy: 91.8 kcal/mol
Entropy at 298.15 K (vibrations below 60 cm^-1 counted as 60): 409.2 J/(mol K)
Rotational constants (GHz): 1.828, 0.759, 0.544